Bonds broken and formed, computed (isolated molecules, 298.15 K, bond dissociation enthalpies in kcal/mol, machine-learned potential, ±0.4 kcal/mol)

CN(C)CSCCl + hydrogen ([H][H]) -> CN(C)CS + chloromethane (CCl)
Broken: S-C in CN(C)CSCCl 71.2, H-H in hydrogen ([H][H]) 104.1
Formed: S-H in CN(C)CS 87.1, C-H in chloromethane (CCl) 99.1
ΔH = 175.3 - 186.2 = -10.9 kcal/mol